Isomers of C11H11NO3 (computed, isolated molecules, 298.15 K, from a machine-learned potential, ±0.011 eV)

isomer,relative enthalpy (eV)
NC(=O)/C(O)=C/C(=O)Cc1ccccc1,0.000
NC(=O)/C(O)=C\C(=O)Cc1ccccc1,0.144